# Computed enthalpies of isomers (isolated molecules, 298.15 K)

## C13H13N3O (±0.3 kcal/mol)

isomer: relative enthalpy (kcal/mol)
Cc1cccc(OC/N=C\c2cnccn2)c1: 6.4
Cc1cccc(OC/N=C/c2cnccn2)c1: 0.0

## C9H19OPS (±0.2 kcal/mol)

CS[C@H]1CC[C@H](O)[C@H](P(C)C)C1: 1.9
CS[C@H]1CC[C@@H](O)[C@H](P(C)C)C1: 0.8
CS[C@H]1CC[C@H](O)[C@@H](P(C)C)C1: 0.0
CS[C@H]1CC[C@@H](O)[C@@H](P(C)C)C1: 0.2

## C9H16N2O (±0.2 kcal/mol)

CC(C)(C)C[C@](N)(C#N)[C@@H]1CO1: 0.2
CC(C)(C)C[C@](N)(C#N)[C@H]1CO1: 0.0

## C11H21ClFN3O4 (±0.3 kcal/mol)

CO[C@H](C/C=C(/F)Cl)N(O)[C@H](O)N[C@H]1CC[C@H](NO)C1: 0.1
CO[C@H](C/C=C(/F)Cl)N(O)[C@@H](O)N[C@H]1CC[C@@H](NO)C1: 1.0
CO[C@H](C/C=C(/F)Cl)N(O)[C@@H](O)N[C@@H]1CC[C@H](NO)C1: 0.7
CO[C@H](C/C=C(/F)Cl)N(O)[C@H](O)N[C@@H]1CC[C@@H](NO)C1: 0.0

## C11H14O3S (±0.2 kcal/mol)

CC(=O)O[C@H](Cc1ccccc1)[S@@](C)=O: 0.0
CC(=O)O[C@H](Cc1ccccc1)[S@](C)=O: 0.0

## C11H16N2O2S2 (±0.7 kcal/mol)

CCO[C@]1(O)C[C@@H](/N=C/c2nccs2)CCS1: 18.3
CS[C@H]1CO[C@](C(N)=O)([C@H](C)c2cnsc2)C1: 0.0
CS(=O)(=O)[C@H]1CCC[C@H](/C=N/c2cncs2)C1: 20.6
CS(=O)(=O)[C@H](Sc1ccnnc1)C1CCCC1: 43.0
Cc1ccc(S(=O)(=O)N[C@H]2CCCCS2)nc1: 12.0
C=C(/C(=N\[C@H]1CCNCS1)C(=O)O)[C@@H]1CCS1: 36.5
C[C@H]1CC[C@H](S(=O)(=O)c2ccncn2)[C@@H](S)C1: 14.2
CC(=O)/C(S)=C/[C@H](CCO)N(C)c1ccns1: 34.3

## C12H11N5O2 (±0.8 kcal/mol)

C#Cc1cc(C(=O)c2nn[nH]n2)cc(O)c1N(C)C: 100.6
Cc1ccc(C(=O)O)nc1/N=C/c1ccnc(N)n1: 0.0
NC#Cc1c(NCc2cc[nH]c2)ccnc1[N+](=O)[O-]: 129.6
COC(=O)c1[nH]nnc1C#C[C@H]1CCc2nc[nH]c21: 81.8
O=C(Nc1ccccc1)N(/C=N/O)c1cncnc1: 53.1
c1cc2cnnc(OC3NCCN3)c2c2nocc12: 81.7

## C6H8F3NO2 (±0.5 kcal/mol)

C=C[C@H](N)C(=O)OCC(F)(F)F: 24.1
O=C(O)[C@H]1CCN(C(F)(F)F)C1: 0.0